## Electron affinities of radicals, computed (isolated molecules, 298.15 K, ±0.5 kcal/mol)

| radical | anion | electron affinity (kcal/mol) |
| --- | --- | --- |
| [C]#CCC(O)(C#N)CO | [C-]#CCC(O)(C#N)CO | 87.4 |
| C#CCC([O])(C#N)CO | C#CCC([O-])(C#N)CO | 83.4 |
| C#CCC(O)(C#N)C[O] | C#CCC(O)(C#N)C[O-] | 76.2 |
| CC#Cc1cc([S])no1 | CC#Cc1cc([S-])no1 | 64.9 |